**Reaction enthalpies from bond strengths (computed, isolated molecules, 298.15 K, bond dissociation enthalpies in kcal/mol, ±0.5 kcal/mol)**

C#CCC(C)CC#C + OO -> C#CCC(C)CO + C#CO
Broken: C-C in C#CCC(C)CC#C 126.0, O-O in OO 50.1
Formed: C-O in C#CCC(C)CO 94.8, C-O in C#CO 122.4
ΔH = 176.1 - 217.2 = -41.1 kcal/mol

C#CCC(C)CC#N + [H][H] -> CC(C)CC#N + C#C
Broken: C-C in C#CCC(C)CC#N 126.2, H-H in [H][H] 104.1
Formed: C-H in CC(C)CC#N 102.2, C-H in C#C 133.2
ΔH = 230.3 - 235.4 = -5.1 kcal/mol

C#CCC(C)CC(=O)O + Cl -> O=C(O)Cl + C#CCC(C)C
Broken: C-C in C#CCC(C)CC(=O)O 93.9, Cl-H in Cl 103.0
Formed: C-Cl in O=C(O)Cl 84.1, C-H in C#CCC(C)C 101.9
ΔH = 196.9 - 186.0 = 10.9 kcal/mol

C#CCC(C)CC(=O)OC + [H][H] -> C#CC + CCCC(=O)OC
Broken: C-C in C#CCC(C)CC(=O)OC 78.6, H-H in [H][H] 104.1
Formed: C-H in C#CC 91.5, C-H in CCCC(=O)OC 99.2
ΔH = 182.7 - 190.7 = -8.0 kcal/mol

C#CCC(C)CC(C)C + N -> C#CCN + CCCC(C)C
Broken: C-C in C#CCC(C)CC(C)C 77.1, N-H in N 107.2
Formed: C-N in C#CCN 73.8, C-H in CCCC(C)C 98.2
ΔH = 184.3 - 172.0 = 12.3 kcal/mol

C#CCC(C)CC=C + CCl -> C + C#CCC(CCl)CC=C
Broken: H-C in C#CCC(C)CC=C 102.0, C-Cl in CCl 83.6
Formed: H-C in C 104.7, C-Cl in C#CCC(CCl)CC=C 85.8
ΔH = 185.6 - 190.5 = -4.9 kcal/mol

C#CCC(C)CCl + Cl -> ClCl + C#CCC(C)C
Broken: Cl-C in C#CCC(C)CCl 85.7, Cl-H in Cl 103.0
Formed: Cl-Cl in ClCl 57.8, C-H in C#CCC(C)C 101.9
ΔH = 188.7 - 159.7 = 29.0 kcal/mol